Calculated bond dissociation enthalpies of N#CCCC(O)C#N (gas phase, 298.15 K, ±1.9 kJ/mol)

| bond | radicals formed | bond dissociation enthalpy (kJ/mol) |
| --- | --- | --- |
| C-C | [C]#N + [CH2]CC(O)C#N | 503 |
| C-C | N#CCC[CH]O + [C]#N | 471 |
| O-H | N#CCCC([O])C#N + [H] | 456 |
| C-H | N#CC[CH]C(O)C#N + [H] | 432 |
| C-H | N#C[CH]CC(O)C#N + [H] | 396 |
| C-H | N#CCC[C](O)C#N + [H] | 364 |
| C-O | N#C[CH]CCC#N + [OH] | 359 |
| C-C | [CH2]C#N + [CH2]C(O)C#N | 355 |
| C-C | [CH2]CC#N + N#C[CH]O | 332 |